**Reaction enthalpies from bond strengths (calculated, isolated molecules, 298.15 K, bond dissociation enthalpies in kJ/mol, ±2 kJ/mol)**

O=C(NCS)NCS + O → O=C(O)NCS + NCS: ΔH 17.5 kJ/mol
  broken: C-N in O=C(NCS)NCS 403.4, O-H in O 496.4
  formed: C-O in O=C(O)NCS 461.1, N-H in NCS 421.2

O=C(NCc1ccccc1)NC[N+](=O)[O-] + CCl → C + O=C(NCc1ccccc1Cl)NC[N+](=O)[O-]: ΔH -26.9 kJ/mol
  broken: H-C in O=C(NCc1ccccc1)NC[N+](=O)[O-] 471.0, C-Cl in CCl 349.7
  formed: H-C in C 438.0, C-Cl in O=C(NCc1ccccc1Cl)NC[N+](=O)[O-] 409.6

O=C(O)CNC(=O)NCS + Cl → O=C(NCS)NCCl + O=CO: ΔH 49.2 kJ/mol
  broken: C-C in O=C(O)CNC(=O)NCS 360.3, Cl-H in Cl 431.1
  formed: C-Cl in O=C(NCS)NCCl 330.6, C-H in O=CO 411.6

O=CCNC(=O)NCCO + BrBr → O=C(NBr)NCCO + O=CCBr: ΔH 76.4 kJ/mol
  broken: N-C in O=CCNC(=O)NCCO 360.2, Br-Br in BrBr 192.5
  formed: N-Br in O=C(NBr)NCCO 219.9, C-Br in O=CCBr 256.4